A relaxed molecule: computed positions (Å); atoms in the order of the SMILES, hydrogens last

19
C4H11O3P
C 0.979 -0.722 -1.742
P -0.727 -0.285 -1.219
C -1.210 -1.816 -0.334
C -0.347 0.852 0.213
O -1.565 1.032 0.881
O 0.131 2.085 -0.310
C 0.727 0.427 1.200
O 0.758 1.344 2.285
H 1.541 -1.250 -0.974
H 1.510 0.187 -2.020
H 0.916 -1.358 -2.625
H -0.436 -2.184 0.341
H -2.121 -1.626 0.230
H -1.421 -2.590 -1.072
H -1.342 1.412 1.741
H -0.582 2.462 -0.834
H 0.485 -0.543 1.623
H 1.695 0.378 0.701
H 1.008 2.195 1.914

Bonds of each atom but hydrogen, with their lengths:
C1: P2 1.837, H9 1.088, H10 1.089, H11 1.090
P2: C1 1.837, C3 1.833, C4 1.868
C3: P2 1.833, H12 1.091, H13 1.088, H14 1.090
C4: P2 1.868, O5 1.401, O6 1.422, C7 1.519
O5: C4 1.401, H15 0.966
O6: C4 1.422, H16 0.962
C7: C4 1.519, O8 1.421, H17 1.086, H18 1.090
O8: C7 1.421, H19 0.961

SMILES: CP(C)C(O)(O)CO